## Isomers, computed (gas phase, 298.15 K)

### C3H6ClNS (±0.7 kJ/mol)

{"isomer": "CSC/N=C\\Cl", "relative_enthalpy_kj_per_mol": 0.0}
{"isomer": "CSC/N=C/Cl", "relative_enthalpy_kj_per_mol": 8.5}

### C11H15N3O (±1 kJ/mol)

{"isomer": "CN(C)[C@H]1C(=O)N[C@@H]1c1ccc(N)cc1", "relative_enthalpy_kj_per_mol": 0.0}
{"isomer": "CN(C)[C@H]1C(=O)N[C@H]1c1ccc(N)cc1", "relative_enthalpy_kj_per_mol": 3.0}

### C6H10O3S2 (±0.9 kJ/mol)

{"isomer": "CS/C=C\\C(=O)OC[S@](C)=O", "relative_enthalpy_kj_per_mol": 0.0}
{"isomer": "CS/C=C/C(=O)OC[S@](C)=O", "relative_enthalpy_kj_per_mol": 0.4}

### C15H24N2O3S (±1.3 kJ/mol)

{"isomer": "COC[C@]1(C(=O)c2[nH]ccc2SC)CC[C@@H](C)CN1CO", "relative_enthalpy_kj_per_mol": 0.0}
{"isomer": "COC[C@]1(C(=O)c2[nH]ccc2SC)CC[C@H](C)CN1CO", "relative_enthalpy_kj_per_mol": 13.2}

### C11H11NO3 (±1 kJ/mol)

{"isomer": "Cc1ccc([C@H]2C(=O)NC(=O)[C@@H]2O)cc1", "relative_enthalpy_kj_per_mol": 0.0}
{"isomer": "Cc1ccc([C@H]2C(=O)NC(=O)[C@H]2O)cc1", "relative_enthalpy_kj_per_mol": 8.2}

### C11H13NO6 (±3 kJ/mol)

{"isomer": "O=C(OCCCO)OCc1ccc([N+](=O)[O-])cc1", "relative_enthalpy_kj_per_mol": 0.0}
{"isomer": "COCCOC(=O)OCc1ccc([N+](=O)[O-])cc1", "relative_enthalpy_kj_per_mol": 44.8}